# Heats of reaction, computed (gas phase, 298.15 K, from a machine-learned potential, ±0.03 eV)

reaction	reaction enthalpy (eV)	ΔG (eV)
O=C(O)c1ccc(Cl)cc1F → Fc1cccc(Cl)c1 + carbon dioxide (O=C=O)	-0.355	-0.821
O=C(O)c1ccc(Cl)cc1F + methane (C) → Cc1ccc(Cl)cc1F + formic acid (O=CO)	0.226	0.119
O=C(O)c1ccc(Cl)cc1F + nitric acid (O[N+](=O)[O-]) → O=C(O)c1cc([N+](=O)[O-])c(Cl)cc1F + water (O)	-0.920	-0.862
O=C(O)c1ccc(Cl)cc1F + chlorine (ClCl) → O=C(O)c1cc(Cl)c(Cl)cc1F + hydrogen chloride (Cl)	-1.121	-1.097
O=C(O)c1ccc(Cl)cc1F + chlorine (ClCl) → O=C(O)c1c(F)cc(Cl)cc1Cl + hydrogen chloride (Cl)	-1.018	-1.006
O=C(O)c1ccc(Cl)cc1F + nitric acid (O[N+](=O)[O-]) → O=C(O)c1c(F)cc(Cl)cc1[N+](=O)[O-] + water (O)	-0.928	-0.864
O=C(O)c1ccc(Cl)cc1F + methanol (CO) → COC(=O)c1ccc(Cl)cc1F + water (O)	-0.225	-0.169
O=C(O)c1ccc(Cl)cc1F + methylamine (CN) → CNC(=O)c1ccc(Cl)cc1F + water (O)	-0.428	-0.394